**Calculated geometry and vibrations (gas phase, Å, at the energy minimum)**

CC(C)(C)[C@H](Br)CN, C6H14BrN:

Frequencies (harmonic, cm-1): 54, 119, 180, 198, 230, 236, 264, 273, 287, 319, 350, 370, 407, 457, 519, 636, 780, 868, 926, 950, 953, 962, 967, 1028, 1050, 1074, 1143, 1166, 1212, 1235, 1264, 1293, 1322, 1357, 1402, 1405, 1433, 1436, 1486, 1492, 1495, 1506, 1511, 1517, 1528, 1657, 3008, 3031, 3033, 3037, 3081, 3097, 3103, 3107, 3110, 3120, 3122, 3132, 3502, 3590
Zero-point energy: 123.5 kcal/mol
Entropy at 298.15 K (vibrations below 60 cm^-1 counted as 60): 416.8 J/(mol K)
Rotational constants (GHz): 1.653, 1.102, 0.789

22
C6H14BrN
H -1.4933 2.1463 0.2164
H -0.6815 2.1980 -1.3502
C -0.6528 0.2408 -0.3966
N 2.3720 -0.4881 1.8571
C -0.3650 -0.4983 -1.7006
H 1.8087 -1.2460 -0.0751
H -2.2626 1.4264 -1.2011
H 0.0199 -1.5014 -1.5174
H -2.5984 -0.6306 -0.0794
C 0.6115 0.4508 0.4499
H -1.2870 -0.5965 -2.2745
C -1.6431 -0.5774 0.4431
H 2.8481 -1.3315 2.1458
C 1.3853 -0.7975 0.8292
H 0.3563 0.9978 1.3563
H -1.3015 -1.5978 0.6081
H 3.0758 0.1332 1.4777
H -1.8167 -0.1100 1.4136
H 0.3586 0.0433 -2.3087
Br 1.8911 1.6628 -0.4485
C -1.3066 1.5876 -0.7024
H 0.6813 -1.5119 1.2573

CC(C)(C)C[C@H](Br)C(N)=O, C7H14BrNO:

Frequencies (harmonic, cm-1): 48, 73, 111, 131, 171, 212, 230, 249, 280, 299, 319, 346, 380, 411, 419, 443, 489, 538, 570, 685, 754, 803, 817, 936, 945, 957, 962, 967, 1040, 1066, 1094, 1110, 1181, 1214, 1252, 1286, 1304, 1352, 1370, 1395, 1403, 1408, 1435, 1480, 1488, 1494, 1498, 1515, 1521, 1531, 1629, 1764, 3022, 3024, 3031, 3036, 3081, 3097, 3099, 3101, 3107, 3113, 3136, 3157, 3590, 3719
Zero-point energy: 129.6 kcal/mol
Entropy at 298.15 K (vibrations below 60 cm^-1 counted as 60): 455.7 J/(mol K)
Rotational constants (GHz): 1.319, 0.585, 0.481

24
C7H14BrNO
H 1.4714 0.7376 -0.4488
H 1.1774 -0.6013 -1.5418
H -0.9807 3.6093 0.2383
H 2.3797 -1.1754 0.9349
H -1.1073 -2.4462 0.8404
C -0.9082 -1.7342 0.0386
C 0.7091 0.0302 -0.7840
Br 0.3745 1.7021 -3.0518
H -1.8058 -1.1325 -0.1025
H -1.1471 0.1267 -1.9134
H 0.8201 0.6087 1.9047
H 1.2816 -2.4117 1.5519
C -1.1532 1.8008 -0.6369
C 0.2955 -0.8667 0.4009
H 0.3349 3.1952 -0.7919
C 1.4945 -1.7682 0.6978
H -0.1717 -0.7230 2.5001
H 1.7293 -2.4040 -0.1568
N -0.4637 2.9052 -0.2568
C -0.4035 0.7945 -1.4941
O -2.2808 1.5522 -0.2558
H -0.7205 -2.3031 -0.8745
H -0.9118 0.5537 1.5454
C -0.0137 -0.0499 1.6562

CC(C)(C)C[C@H](Br)Oc1ccccc1, C12H17BrO:

Frequencies (harmonic, cm-1): 15, 33, 55, 92, 121, 149, 203, 219, 236, 253, 284, 290, 299, 348, 372, 411, 419, 444, 473, 478, 516, 614, 622, 683, 702, 764, 768, 803, 834, 906, 909, 938, 951, 956, 964, 979, 999, 1014, 1024, 1048, 1055, 1089, 1105, 1151, 1172, 1192, 1199, 1239, 1252, 1278, 1287, 1323, 1334, 1358, 1365, 1402, 1405, 1416, 1432, 1472, 1487, 1492, 1492, 1494, 1512, 1516, 1525, 1532, 1640, 1651, 3021, 3025, 3032, 3047, 3093, 3097, 3099, 3101, 3103, 3107, 3114, 3136, 3186, 3194, 3204, 3213, 3221
Zero-point energy: 165.9 kcal/mol
Entropy at 298.15 K (vibrations below 60 cm^-1 counted as 60): 508.6 J/(mol K)
Rotational constants (GHz): 0.603, 0.367, 0.256

31
C12H17BrO
C -2.3285 -0.5170 3.2084
H -1.7164 -1.0582 5.1916
O -0.1328 0.9353 0.6233
C 0.2201 -1.4230 -1.9852
H 0.5146 2.0165 -1.6361
H 2.8424 -0.8506 -1.3879
H 0.8867 -2.2127 -2.3333
H 1.3136 0.6110 2.6441
H 0.6580 0.1331 -4.1822
H 1.9666 1.1225 -3.5263
C -0.0390 1.0809 -1.7368
C 0.2975 0.2882 2.8204
H -2.6911 0.1384 1.1993
C 1.4669 0.1555 -3.4507
C -1.4108 -0.6485 4.2401
H -3.3557 -0.8187 3.3555
H -0.0872 -1.6794 -0.9702
Br -2.2340 2.3999 -0.4863
C -0.9091 0.9120 -0.5147
H 1.8167 -0.3154 -0.0539
C 0.9374 -0.0751 -2.0350
C -1.9521 0.0146 1.9754
H -0.6646 -1.4257 -2.6249
C -0.6328 0.4095 1.7911
H 2.6331 0.8731 -1.0682
H -0.7128 1.1942 -2.5876
H 2.1877 -0.6181 -3.7171
C 2.1244 -0.0920 -1.0722
H 0.6309 -0.3349 4.8363
C -0.0940 -0.2399 4.0405
H -1.5359 0.0245 -0.5576

CC(C)(C)C[C@H](Br)c1ccc(C#N)cc1, C13H16BrN:

Frequencies (harmonic, cm-1): 30, 42, 59, 92, 113, 134, 138, 199, 214, 243, 266, 268, 290, 296, 348, 366, 406, 412, 435, 460, 468, 522, 551, 562, 651, 687, 694, 749, 775, 820, 852, 859, 924, 932, 952, 955, 962, 975, 991, 1036, 1040, 1062, 1090, 1130, 1178, 1198, 1200, 1223, 1228, 1253, 1285, 1298, 1323, 1341, 1364, 1393, 1402, 1405, 1432, 1448, 1481, 1487, 1492, 1493, 1513, 1516, 1524, 1547, 1613, 1659, 2281, 3023, 3025, 3030, 3036, 3081, 3098, 3099, 3102, 3103, 3108, 3123, 3126, 3182, 3192, 3211, 3212
Zero-point energy: 162.1 kcal/mol
Entropy at 298.15 K (vibrations below 60 cm^-1 counted as 60): 527.0 J/(mol K)
Rotational constants (GHz): 0.554, 0.296, 0.218

31
C13H16BrN
C -1.8000 -1.3935 1.3421
C 0.3822 -0.1931 1.7833
C -1.4812 0.9049 0.4204
H 2.1493 2.4021 -2.2615
H -1.5152 -1.8222 0.3802
H -2.8851 -1.2856 1.3426
H -1.5323 -2.1029 2.1275
C 0.8095 -1.1779 -1.7259
C 1.3703 1.2134 -4.5151
H -1.5241 -0.0984 3.7144
H -0.9913 1.8719 0.5456
H 0.5386 -0.6798 2.7481
C 1.7713 1.4028 -2.1034
C -1.1385 -0.0365 1.5753
H 2.0803 1.4365 0.0097
C 0.8506 -0.6445 -3.0073
C -1.6901 0.5684 2.8673
H 0.5186 -1.2231 -3.8567
H 0.4397 -2.1840 -1.5778
C 1.7241 0.8592 -0.8322
H -1.2079 1.5221 3.0870
C 1.2324 -0.4319 -0.6291
Br 2.9685 -1.3049 1.4198
C 1.3276 0.6512 -3.1964
H 0.8381 0.7971 1.8578
H -1.1869 0.5000 -0.5463
H 0.7344 -2.0239 0.6898
C 1.1359 -1.0165 0.7467
H -2.5584 1.0759 0.3954
N 1.4022 1.6682 -5.5796
H -2.7625 0.7448 2.7782